Conformers of CNc1ccccc1C#Cc1c(C(=O)O)cc([P@](C)CCl)n1CO, computed (isolated molecules, atoms numbered as in the SMILES, hydrogens last, machine-learned potential, ±0.004 eV)

conformer: shape | ΔE (eV)
1: C1-N2-C3-C4 5°; C11-C12-C13-O14 -1°; C12-C13-O15-H33 180°; C16-C17-P18-C19 4°; C17-P18-C20-Cl21 53°; hydrogen bond N2-H···O14 2.05 Å | 0.000
2: C1-N2-C3-C4 -2°; C11-C12-C13-O14 0°; C12-C13-O15-H33 180°; C16-C17-P18-C19 30°; C17-P18-C20-Cl21 177°; hydrogen bond N2-H···O14 2.05 Å | 0.098
3: C1-N2-C3-C4 13°; C11-C12-C13-O14 0°; C12-C13-O15-H33 180°; C16-C17-P18-C19 -2°; C17-P18-C20-Cl21 52° | 0.143
4: C1-N2-C3-C4 -11°; C11-C12-C13-O14 179°; C12-C13-O15-H33 180°; C16-C17-P18-C19 92°; C17-P18-C20-Cl21 -76° | 0.251
5: C1-N2-C3-C4 -10°; C11-C12-C13-O14 -168°; C12-C13-O15-H33 7°; C16-C17-P18-C19 21°; C17-P18-C20-Cl21 -73° | 0.342